Calculated tautomers (gas phase, 298.15 K, from a machine-learned potential, ±0.5 kcal/mol)

tautomer A: tautomer B; ΔH (A to B) (kcal/mol); ΔG (A to B) (kcal/mol)
- O=C(O)CN=C(O)NC[N+](=O)[O-]: O=C(O)CNC(=O)NC[N+](=O)[O-]; -14.1; -15.1
- [O-][N+](O)=CNC(O)=NC=C(O)O: O=C(O)CNC(=O)NC[N+](=O)[O-]; -46.9; -46.4
- O=[N+]([O-])CN=C(O)NC=C(O)O: O=C(O)CNC(=O)NC[N+](=O)[O-]; -33.1; -34.7
- O=C(NC=C(O)O)NC=[N+]([O-])O: O=C(O)CNC(=O)NC[N+](=O)[O-]; -36.1; -35.7
- C#CCCC(Br)C=CO: C#CCCC(Br)CC=O; -6.3; -7.2
- OC1=C(F)CC(c2ccccc2)CC1: O=C1CCC(c2ccccc2)CC1F; -6.9; -6.8
- OC1=CCC(c2ccccc2)CC1F: O=C1CCC(c2ccccc2)CC1F; -7.5; -7.5
- COc1cc(Cl)[nH]n1: COc1cc(Cl)n[nH]1; 1.2; 1.1